Tautomers, computed (isolated molecules, 298.15 K, ±0.02 eV)

{"tautomer_a": "CC(=O)c1cscc1S(C)(=O)=O", "tautomer_b": "C=C(O)c1cscc1S(C)(=O)=O", "delta_h_a_to_b_ev": 0.385, "delta_g_a_to_b_ev": 0.417}
{"tautomer_a": "C#CCC(=O)OCCc1ccccc1", "tautomer_b": "C#CC=C(O)OCCc1ccccc1", "delta_h_a_to_b_ev": 0.772, "delta_g_a_to_b_ev": 0.791}
{"tautomer_a": "CC(C)c1cccc2cc(O)[nH]c12", "tautomer_b": "CC(C)c1cccc2c1NC(=O)C2", "delta_h_a_to_b_ev": -0.595, "delta_g_a_to_b_ev": -0.582}
{"tautomer_a": "CC(C)c1cccc2cc(O)[nH]c12", "tautomer_b": "CC(C)c1cccc2c1N=C(O)C2", "delta_h_a_to_b_ev": -0.121, "delta_g_a_to_b_ev": -0.094}
{"tautomer_a": "CC#CCC(=O)C(O)c1ccccc1", "tautomer_b": "CC#CCC(O)C(=O)c1ccccc1", "delta_h_a_to_b_ev": -0.068, "delta_g_a_to_b_ev": -0.057}
{"tautomer_a": "CC#CCC(=O)C(O)c1ccccc1", "tautomer_b": "CC#CCC(O)=C(O)c1ccccc1", "delta_h_a_to_b_ev": 0.341, "delta_g_a_to_b_ev": 0.344}
{"tautomer_a": "CC#CCC(=O)C(O)c1ccccc1", "tautomer_b": "CC#CC=C(O)C(O)c1ccccc1", "delta_h_a_to_b_ev": 0.251, "delta_g_a_to_b_ev": 0.244}
{"tautomer_a": "CC(C)(CC#N)C(N)=O", "tautomer_b": "CC(C)(CC#N)C(=N)O", "delta_h_a_to_b_ev": 0.502, "delta_g_a_to_b_ev": 0.527}
{"tautomer_a": "N#CCCNC(=O)CC(F)(F)F", "tautomer_b": "N#CCCN=C(O)CC(F)(F)F", "delta_h_a_to_b_ev": 0.577, "delta_g_a_to_b_ev": 0.592}
{"tautomer_a": "N#CCCNC(=O)CC(F)(F)F", "tautomer_b": "N#CCCNC(O)=CC(F)(F)F", "delta_h_a_to_b_ev": 0.999, "delta_g_a_to_b_ev": 0.986}
{"tautomer_a": "CSCNC(=O)OCNC(C)=O", "tautomer_b": "C=C(O)NCOC(O)=NCSC", "delta_h_a_to_b_ev": 1.920, "delta_g_a_to_b_ev": 1.970}
{"tautomer_a": "CSCNC(=O)OCNC(C)=O", "tautomer_b": "CSCN=C(O)OCN=C(C)O", "delta_h_a_to_b_ev": 1.433, "delta_g_a_to_b_ev": 1.478}
{"tautomer_a": "CSCNC(=O)OCNC(C)=O", "tautomer_b": "CSCNC(=O)OCN=C(C)O", "delta_h_a_to_b_ev": 0.531, "delta_g_a_to_b_ev": 0.594}
{"tautomer_a": "CSCNC(=O)OCNC(C)=O", "tautomer_b": "CSCN=C(O)OCNC(C)=O", "delta_h_a_to_b_ev": 0.806, "delta_g_a_to_b_ev": 0.818}
{"tautomer_a": "CC(=O)Oc1nccc(C#N)n1", "tautomer_b": "C=C(O)Oc1nccc(C#N)n1", "delta_h_a_to_b_ev": 0.943, "delta_g_a_to_b_ev": 0.989}